Geometry, calculated (isolated molecules, Å, at the energy minimum)

36
C12H23N
H -1.019 2.325 -2.318
N 1.333 -0.771 0.797
C -0.549 0.504 -0.316
C -0.936 -2.433 -0.185
H -0.101 -3.389 2.172
C -1.485 -1.599 -1.334
H -0.976 0.196 -2.414
H -0.244 3.720 -1.576
H 1.978 -0.044 1.067
H -1.821 -1.412 1.491
H -1.585 0.767 -0.061
C -0.603 -0.377 -1.564
H 0.055 -2.803 -0.464
H -0.124 -1.903 3.123
H 2.151 0.972 -0.843
C 0.451 2.563 0.781
H -1.661 2.992 -0.814
C -0.059 -0.306 0.890
H -0.461 2.661 1.373
H -2.505 -1.276 -1.102
H 1.315 1.370 -2.336
H 0.839 3.566 0.594
H -0.215 0.300 1.793
C -0.823 -1.618 1.100
C 0.065 -2.313 2.130
H -1.541 -2.201 -2.242
H 2.008 2.659 -1.359
C 1.486 -1.958 1.666
C 0.175 1.859 -0.548
H 2.145 -1.760 2.512
H 1.928 -2.774 1.092
H -1.564 -3.307 -0.001
H 0.406 -0.712 -1.812
C 1.491 1.699 -1.313
C -0.744 2.773 -1.364
H 1.189 2.034 1.385

Structure: CC(C)(C)[C@H]1CCC[C@H]2CCN[C@H]21

25
C10H8FN3OS2
H -1.225 0.279 -1.758
H -3.847 3.342 -0.347
N 0.087 -1.352 -0.223
H -3.733 2.397 1.937
H 0.407 -0.680 -0.900
O -1.040 -1.619 1.719
C -1.676 0.220 0.352
H -2.588 2.274 -2.188
H 0.486 -3.149 0.696
C 4.538 -0.365 0.106
C -3.176 1.938 1.133
C -3.240 2.470 -0.152
S 2.431 -1.902 1.101
C -2.528 1.872 -1.186
N 5.011 0.339 -0.873
S 3.867 0.322 -2.040
C -0.863 -0.985 0.694
C -2.400 0.815 1.383
H -2.341 0.379 2.370
C -1.747 0.750 -0.937
C 0.995 -2.407 0.089
N 2.745 -0.606 -1.273
F 5.222 -0.553 1.215
H 1.379 -2.850 -0.824
C 3.237 -0.928 -0.094

Structure: O=C(NCSc1nsnc1F)c1ccccc1

31
C9H15N3O3S
C 0.135 -0.230 1.948
H 1.254 -2.204 0.671
N -1.432 -0.888 -0.636
H -1.359 0.978 0.310
H -0.973 -2.732 0.248
C -0.078 2.514 -1.120
H -0.827 2.928 -0.448
H 0.538 1.201 -3.314
C -0.437 -3.448 -2.810
C 0.802 -1.545 -0.066
O -0.504 2.313 2.298
H -1.158 0.881 4.429
H -0.034 3.123 -2.021
H 1.329 0.546 0.386
O -0.276 -1.193 2.538
H -1.920 -0.822 -1.516
H 1.555 0.585 -2.008
O 1.776 1.533 2.943
H -0.391 -3.994 -3.720
H 0.899 2.579 -0.618
H 1.475 -1.459 -0.914
N -0.163 1.049 4.382
C 0.530 0.594 -2.411
C -0.571 -2.074 -0.525
H 0.251 -0.421 -2.686
C -0.737 0.343 -0.322
S 0.364 1.340 2.876
H 0.379 0.346 4.864
C -0.493 -2.836 -1.773
C 0.504 -0.158 0.498
N -0.436 1.154 -1.485

Structure: C#C[C@H]1C[C@H](C(=O)S(N)(=O)=O)[C@@H](N(C)C)N1

26
C7H14N4Si
C -0.433 -1.863 0.910
H 3.193 -0.857 -0.508
N 1.683 1.718 0.500
H -0.913 2.189 -1.074
N 0.707 2.357 2.343
N 1.541 2.697 1.323
H -1.475 0.385 -2.849
C 0.348 1.120 2.093
C -2.548 1.384 -0.054
H -3.216 0.545 0.100
H -1.394 -1.358 1.005
C 0.204 -0.317 -1.703
C -1.262 0.137 -1.807
C 2.484 -1.562 -0.074
H -2.718 2.271 0.539
H -1.933 -0.681 -1.536
H 2.836 -1.825 0.924
H 0.867 0.481 -2.052
H -0.074 -2.118 1.908
H 2.486 -2.467 -0.684
C -1.563 1.328 -0.949
H -0.322 0.531 2.692
N 0.933 0.683 0.964
H -0.598 -2.798 0.372
Si 0.792 -0.815 -0.009
H 0.374 -1.165 -2.374

Structure: C=CCC[Si](C)(C)n1cnnn1

21
C5H12N2OS
H 2.046 -0.449 1.741
H -1.109 -2.716 0.259
H -1.513 -0.696 1.378
H 0.705 1.298 -2.016
H 0.932 2.770 -1.369
H -0.159 0.267 2.021
H 0.060 -2.102 -0.927
C -0.060 -2.470 0.098
C -1.159 1.526 -0.061
S -2.086 2.115 1.149
C -1.020 2.195 -1.416
H 2.373 -2.061 1.098
C 1.774 -1.163 0.965
N 0.322 2.233 -1.971
N 0.368 -1.504 1.094
H -1.667 1.648 -2.105
O -0.458 0.404 -0.022
C -0.481 -0.392 1.218
H 2.015 -0.726 -0.011
H 0.527 -3.380 0.209
H -1.413 3.204 -1.331

Structure: CN(C)COC(=S)CN

20
C10H5F3N2
C 0.440 2.861 0.735
C 0.037 -2.040 -0.133
C 0.620 1.395 0.810
C -0.971 0.466 -1.037
H 2.101 1.133 2.431
C -1.358 -3.162 -1.782
H -2.116 -0.705 -2.413
C -0.032 0.410 0.001
C -1.394 -0.714 -1.610
F 1.185 3.494 1.648
C -0.894 -1.956 -1.160
H 0.408 -2.999 0.199
N 1.352 -0.610 1.451
C 0.455 -0.841 0.434
H -1.356 1.414 -1.383
C 1.449 0.735 1.674
F 0.780 3.349 -0.467
F -0.836 3.221 0.939
H 1.863 -1.314 1.949
N -1.732 -4.137 -2.285

Structure: N#Cc1ccc2c(C(F)(F)F)c[nH]c2c1